## Bond dissociation enthalpy by substituent, computed (isolated molecules, 298.15 K, from a machine-learned potential, ±0.5 kcal/mol)

| substituent | molecule | product | bond dissociation enthalpy (kcal/mol) |
| --- | --- | --- | --- |
| cyanomethyl | N#CCC(N)C(=O)NCOC(F)(F)F | N#CCC(N)C(=O)N[CH]OC(F)(F)F + [H] | 96.6 |
| formyl | NC(C=O)C(=O)NCOC(F)(F)F | NC(C=O)C(=O)N[CH]OC(F)(F)F + [H] | 97.1 |
| carbamoyl | NC(=O)C(N)C(=O)NCOC(F)(F)F | NC(=O)C(N)C(=O)N[CH]OC(F)(F)F + [H] | 97.1 |
| H | NCC(=O)NCOC(F)(F)F | NCC(=O)N[CH]OC(F)(F)F + [H] | 97.4 |
| vinyl | C=CC(N)C(=O)NCOC(F)(F)F | C=CC(N)C(=O)N[CH]OC(F)(F)F + [H] | 97.7 |
| trimethylsilyl | C[Si](C)(C)C(N)C(=O)NCOC(F)(F)F | C[Si](C)(C)C(N)C(=O)N[CH]OC(F)(F)F + [H] | 97.8 |

| substituent | molecule | product | bond dissociation enthalpy (kcal/mol) |
| --- | --- | --- | --- |
| vinyl | C=CCNC(=O)OCS(C)(=O)=O | [CH2]C=C + CS(=O)(=O)COC([NH])=O | 83.3 |
| ethynyl | C#CCNC(=O)OCS(C)(=O)=O | C#C[CH2] + CS(=O)(=O)COC([NH])=O | 84.4 |
| cyano | CS(=O)(=O)COC(=O)NCC#N | CS(=O)(=O)COC([NH])=O + [CH2]C#N | 86.4 |
| phenyl | CS(=O)(=O)COC(=O)NCc1ccccc1 | CS(=O)(=O)COC([NH])=O + [CH2]c1ccccc1 | 86.4 |
| formyl | CS(=O)(=O)COC(=O)NCC=O | CS(=O)(=O)COC([NH])=O + [CH2]C=O | 91.2 |
| mercapto | CS(=O)(=O)COC(=O)NCS | CS(=O)(=O)COC([NH])=O + [CH2]S | 92.0 |
| methylthio | CSCNC(=O)OCS(C)(=O)=O | [CH2]SC + CS(=O)(=O)COC([NH])=O | 92.2 |
| dimethylamino | CN(C)CNC(=O)OCS(C)(=O)=O | [CH2]N(C)C + CS(=O)(=O)COC([NH])=O | 93.3 |
| acetyl | CC(=O)CNC(=O)OCS(C)(=O)=O | [CH2]C(C)=O + CS(=O)(=O)COC([NH])=O | 93.6 |
| carboxy | CS(=O)(=O)COC(=O)NCC(=O)O | CS(=O)(=O)COC([NH])=O + [CH2]C(=O)O | 94.3 |
| amino | CS(=O)(=O)COC(=O)NCN | CS(=O)(=O)COC([NH])=O + [CH2]N | 94.9 |
| methoxycarbonyl | COC(=O)CNC(=O)OCS(C)(=O)=O | [CH2]C(=O)OC + CS(=O)(=O)COC([NH])=O | 95.5 |
| cyclopropyl | CS(=O)(=O)COC(=O)NCC1CC1 | CS(=O)(=O)COC([NH])=O + [CH2]C1CC1 | 96.5 |
| chloro | CS(=O)(=O)COC(=O)NCCl | CS(=O)(=O)COC([NH])=O + [CH2]Cl | 96.9 |
| H | CNC(=O)OCS(C)(=O)=O | [CH3] + CS(=O)(=O)COC([NH])=O | 97.1 |
| carbamoyl | CS(=O)(=O)COC(=O)NCC(N)=O | CS(=O)(=O)COC([NH])=O + [CH2]C(N)=O | 97.2 |
| bromo | CS(=O)(=O)COC(=O)NCBr | CS(=O)(=O)COC([NH])=O + [CH2]Br | 98.0 |
| methyl | CCNC(=O)OCS(C)(=O)=O | [CH2]C + CS(=O)(=O)COC([NH])=O | 98.3 |
| methoxy | COCNC(=O)OCS(C)(=O)=O | [CH2]OC + CS(=O)(=O)COC([NH])=O | 98.6 |
| trifluoromethyl | CS(=O)(=O)COC(=O)NCC(F)(F)F | CS(=O)(=O)COC([NH])=O + [CH2]C(F)(F)F | 98.7 |
| ethyl | CCCNC(=O)OCS(C)(=O)=O | [CH2]CC + CS(=O)(=O)COC([NH])=O | 98.8 |
| isopropyl | CC(C)CNC(=O)OCS(C)(=O)=O | [CH2]C(C)C + CS(=O)(=O)COC([NH])=O | 99.0 |
| nitro | CS(=O)(=O)COC(=O)NC[N+](=O)[O-] | CS(=O)(=O)COC([NH])=O + [CH2][N+](=O)[O-] | 99.1 |
| aminomethyl | CS(=O)(=O)COC(=O)NCCN | CS(=O)(=O)COC([NH])=O + [CH2]CN | 100.0 |
| tert-butyl | CC(C)(C)CNC(=O)OCS(C)(=O)=O | [CH2]C(C)(C)C + CS(=O)(=O)COC([NH])=O | 100.4 |
| benzyl | CS(=O)(=O)COC(=O)NCCc1ccccc1 | CS(=O)(=O)COC([NH])=O + [CH2]Cc1ccccc1 | 100.6 |
| hydroxy | CS(=O)(=O)COC(=O)NCO | CS(=O)(=O)COC([NH])=O + [CH2]O | 100.7 |
| hydroxymethyl | CS(=O)(=O)COC(=O)NCCO | CS(=O)(=O)COC([NH])=O + [CH2]CO | 101.3 |
| acetoxy | CC(=O)OCNC(=O)OCS(C)(=O)=O | [CH2]OC(C)=O + CS(=O)(=O)COC([NH])=O | 101.4 |
| methylsulfonyl | CS(=O)(=O)CNC(=O)OCS(C)(=O)=O | [CH2]S(C)(=O)=O + CS(=O)(=O)COC([NH])=O | 102.0 |
| fluoro | CS(=O)(=O)COC(=O)NCF | CS(=O)(=O)COC([NH])=O + [CH2]F | 103.3 |

| substituent | molecule | product | bond dissociation enthalpy (kcal/mol) |
| --- | --- | --- | --- |
| dimethylamino | CN(C)NC(=O)Nc1ccc(Cl)cc1 | CN(C)[NH] + O=[C]Nc1ccc(Cl)cc1 | 77.9 |
| bromo | O=C(NBr)Nc1ccc(Cl)cc1 | O=[C]Nc1ccc(Cl)cc1 + [NH]Br | 82.5 |
| cyclobutyl | O=C(Nc1ccc(Cl)cc1)NC1CCC1 | O=[C]Nc1ccc(Cl)cc1 + [NH]C1CCC1 | 93.6 |
| fluoromethyl | O=C(NCF)Nc1ccc(Cl)cc1 | O=[C]Nc1ccc(Cl)cc1 + [NH]CF | 93.6 |
| methoxymethyl | COCNC(=O)Nc1ccc(Cl)cc1 | COC[NH] + O=[C]Nc1ccc(Cl)cc1 | 96.2 |
| H | NC(=O)Nc1ccc(Cl)cc1 | [NH2] + O=[C]Nc1ccc(Cl)cc1 | 96.5 |